**Calculated reaction enthalpies from bond strengths (gas phase, 298.15 K, bond dissociation enthalpies in kJ/mol, ±2 kJ/mol)**

CC(=O)OC(C)CCF + OO → OCCF + CC(=O)OC(C)O
Broken: C-C in CC(=O)OC(C)CCF 377, O-O in OO 210
Formed: C-O in OCCF 400, C-O in CC(=O)OC(C)O 429
ΔH = 587 - 829 = -242 kJ/mol